Conformers of CC(C)[C@H]1CC[C@@H](C)[C@H]([C@](C)(CCl)C(C)(C)C)[C@H]1C=O, computed (gas phase, atoms numbered as in the SMILES, hydrogens last, from a machine-learned potential, ±0.004 eV)

conformer: shape | ΔE (eV)
1: C1-C2-C4-C5 75°; C7-C9-C10-C11 -36°; C9-C10-C12-Cl13 83°; C9-C10-C14-C15 -49°; C9-C18-C19-O20 -69°; C2 on C4 equatorial; C8 on C7 axial; C10 on C9 axial; C19 on C18 axial | 0.000
2: C1-C2-C4-C5 60°; C7-C9-C10-C11 15°; C9-C10-C12-Cl13 84°; C9-C10-C14-C15 -170°; C9-C18-C19-O20 -60°; C2 on C4 equatorial; C8 on C7 axial; C10 on C9 axial; C19 on C18 axial | 0.015
3: C1-C2-C4-C5 59°; C7-C9-C10-C11 -75°; C9-C10-C12-Cl13 -58°; C9-C10-C14-C15 155°; C9-C18-C19-O20 -73°; C2 on C4 equatorial; C8 on C7 axial; C10 on C9 axial; C19 on C18 axial | 0.036
4: C1-C2-C4-C5 -65°; C7-C9-C10-C11 -33°; C9-C10-C12-Cl13 178°; C9-C10-C14-C15 75°; C9-C18-C19-O20 -67°; C2 on C4 equatorial; C8 on C7 axial; C10 on C9 axial; C19 on C18 axial | 0.078
5: C1-C2-C4-C5 70°; C7-C9-C10-C11 158°; C9-C10-C12-Cl13 49°; C9-C10-C14-C15 47°; C9-C18-C19-O20 124°; C2 on C4 equatorial; C8 on C7 axial; C10 on C9 axial; C19 on C18 axial | 0.078